**Computed enthalpies of homolysis (isolated molecules, 298.15 K, some bonds left out, from a machine-learned potential, ±0.6 kcal/mol)**

**COC(=O)c1cc2ccccc2cc1Cl**

bond,radicals formed,enthalpy of homolysis (kcal/mol)
C-O,methyl radical ([CH3]) + [O]C(=O)c1cc2ccccc2cc1Cl,85.7
C-Cl,COC(=O)c1[c]cc2ccccc2c1 + chlorine atom ([Cl]),92.5
C-O,methoxy radical (C[O]) + O=[C]c1cc2ccccc2cc1Cl,97.5
C-H,[CH2]OC(=O)c1cc2ccccc2cc1Cl + hydrogen atom ([H]),99.3
C-C,CO[C]=O + Clc1[c]cc2ccccc2c1,104.2
C-H,COC(=O)c1cc2cc[c]cc2cc1Cl + hydrogen atom ([H]),112.9
C-H,COC(=O)c1cc2c[c]ccc2cc1Cl + hydrogen atom ([H]),113.1
C-H,COC(=O)c1cc2[c]cccc2cc1Cl + hydrogen atom ([H]),113.4
C-H,COC(=O)c1cc2ccc[c]c2cc1Cl + hydrogen atom ([H]),113.5
C-H,COC(=O)c1[c]c2ccccc2cc1Cl + hydrogen atom ([H]),113.7
C-H,COC(=O)c1cc2ccccc2[c]c1Cl + hydrogen atom ([H]),114.7

**COC(=O)c1cc2nn[nH]c2nc1Cl**

bond,radicals formed,enthalpy of homolysis (kcal/mol)
C-O,methyl radical ([CH3]) + [O]C(=O)c1cc2nn[nH]c2nc1Cl,86.7
C-Cl,COC(=O)c1[c]nc2[nH]nnc2c1 + chlorine atom ([Cl]),88.8
C-O,methoxy radical (C[O]) + O=[C]c1cc2nn[nH]c2nc1Cl,98.0
C-H,[CH2]OC(=O)c1cc2nn[nH]c2nc1Cl + hydrogen atom ([H]),99.7
C-C,CO[C]=O + Clc1[c]cc2nn[nH]c2n1,104.1
N-H,COC(=O)c1cc2c(nc1Cl)[N]N=N2 + hydrogen atom ([H]),109.2
C-H,COC(=O)c1[c]c2nn[nH]c2nc1Cl + hydrogen atom ([H]),115.2

**COC(=O)c1cc[nH]c1**

bond,radicals formed,enthalpy of homolysis (kcal/mol)
C-O,methyl radical ([CH3]) + [O]C(=O)c1cc[nH]c1,87.1
N-H,COC(=O)C1=C[N]C=C1 + hydrogen atom ([H]),97.2
C-H,[CH2]OC(=O)c1cc[nH]c1 + hydrogen atom ([H]),98.8
C-O,methoxy radical (C[O]) + O=[C]c1cc[nH]c1,99.5
C-C,CO[C]=O + [c]1cc[nH]c1,116.1
C-H,COC(=O)c1c[c][nH]c1 + hydrogen atom ([H]),120.0
C-H,COC(=O)c1[c]c[nH]c1 + hydrogen atom ([H]),120.5
C-H,COC(=O)c1[c][nH]cc1 + hydrogen atom ([H]),120.9

**COC(=O)c1ccc(C(=O)C2CC(Cl)(OC(C)Br)CN2)cc1**

bond,radicals formed,enthalpy of homolysis (kcal/mol)
C-Br,C[CH]OC1(Cl)CNC(C(=O)c2ccc(C(=O)OC)cc2)C1 + bromine atom ([Br]),69.3
C-H,COC(=O)c1ccc(C(=O)[C]2CC(Cl)(OC(C)Br)CN2)cc1 + hydrogen atom ([H]),75.5
C-C,COC(=O)c1ccc([C]=O)cc1 + CC(Br)OC1(Cl)C[CH]NC1,78.5
C-O,COC(=O)c1ccc(C(=O)C2CC([O])(Cl)CN2)cc1 + C[CH]Br,81.8
C-Cl,COC(=O)c1ccc(C(=O)C2C[C](OC(C)Br)CN2)cc1 + chlorine atom ([Cl]),85.3
C-O,COC(=O)c1ccc(C(=O)C2C[C](Cl)CN2)cc1 + CC([O])Br,87.4
C-O,methyl radical ([CH3]) + CC(Br)OC1(Cl)CNC(C(=O)c2ccc(C([O])=O)cc2)C1,88.7
C-H,COC(=O)c1ccc(C(=O)C2CC(Cl)(OC(C)Br)[CH]N2)cc1 + hydrogen atom ([H]),90.7
C-C,COC(=O)c1ccc(C(=O)C2CC(Cl)(O[CH]Br)CN2)cc1 + methyl radical ([CH3]),92.7
N-H,COC(=O)c1ccc(C(=O)C2CC(Cl)(OC(C)Br)C[N]2)cc1 + hydrogen atom ([H]),95.1
C-H,COC(=O)c1ccc(C(=O)C2CC(Cl)(O[C](C)Br)CN2)cc1 + hydrogen atom ([H]),98.6
C-H,COC(=O)c1ccc(C(=O)C2[CH]C(Cl)(OC(C)Br)CN2)cc1 + hydrogen atom ([H]),98.7
C-C,COC(=O)c1cc[c]cc1 + CC(Br)OC1(Cl)CNC([C]=O)C1,99.4
C-H,[CH2]C(Br)OC1(Cl)CNC(C(=O)c2ccc(C(=O)OC)cc2)C1 + hydrogen atom ([H]),101.4
C-O,methoxy radical (C[O]) + CC(Br)OC1(Cl)CNC(C(=O)c2ccc([C]=O)cc2)C1,101.6
C-C,CO[C]=O + CC(Br)OC1(Cl)CNC(C(=O)c2cc[c]cc2)C1,107.7
C-H,COC(=O)c1c[c]c(C(=O)C2CC(Cl)(OC(C)Br)CN2)cc1 + hydrogen atom ([H]),111.8
C-H,COC(=O)c1[c]cc(C(=O)C2CC(Cl)(OC(C)Br)CN2)cc1 + hydrogen atom ([H]),114.3

**COC(=O)c1ccc(Cc2cc(C)[nH]c2OCC(C)=O)cc1**

bond,radicals formed,enthalpy of homolysis (kcal/mol)
C-O,COC(=O)c1ccc(Cc2cc(C)[nH]c2[O])cc1 + [CH2]C(C)=O,39.0
N-H,COC(=O)c1ccc(CC2=C(OCC(C)=O)[N]C(C)=C2)cc1 + hydrogen atom ([H]),77.7
C-H,COC(=O)c1ccc([CH]c2cc(C)[nH]c2OCC(C)=O)cc1 + hydrogen atom ([H]),83.7
C-C,[CH2]Oc1[nH]c(C)cc1Cc1ccc(C(=O)OC)cc1 + acetyl radical (C[C]=O),84.1
C-C,COC(=O)c1ccc(Cc2cc(C)[nH]c2OC[C]=O)cc1 + methyl radical ([CH3]),85.9
C-H,[CH2]c1cc(Cc2ccc(C(=O)OC)cc2)c(OCC(C)=O)[nH]1 + hydrogen atom ([H]),86.4
C-O,methyl radical ([CH3]) + CC(=O)COc1[nH]c(C)cc1Cc1ccc(C([O])=O)cc1,87.2
C-H,COC(=O)c1ccc(Cc2cc(C)[nH]c2O[CH]C(C)=O)cc1 + hydrogen atom ([H]),89.6
C-C,COC(=O)c1cc[c]cc1 + [CH2]c1cc(C)[nH]c1OCC(C)=O,93.4
C-H,[CH2]C(=O)COc1[nH]c(C)cc1Cc1ccc(C(=O)OC)cc1 + hydrogen atom ([H]),96.6
C-H,[CH2]OC(=O)c1ccc(Cc2cc(C)[nH]c2OCC(C)=O)cc1 + hydrogen atom ([H]),99.1
C-C,[CH2]c1ccc(C(=O)OC)cc1 + CC(=O)COc1[c]cc(C)[nH]1,99.7
C-O,methoxy radical (C[O]) + CC(=O)COc1[nH]c(C)cc1Cc1ccc([C]=O)cc1,100.3
C-O,COC(=O)c1ccc(Cc2[c][nH]c(C)c2)cc1 + CC(=O)C[O],108.6
C-C,CO[C]=O + CC(=O)COc1[nH]c(C)cc1Cc1cc[c]cc1,108.6
C-C,COC(=O)c1ccc(Cc2c[c][nH]c2OCC(C)=O)cc1 + methyl radical ([CH3]),110.8
C-H,COC(=O)c1c[c]c(Cc2cc(C)[nH]c2OCC(C)=O)cc1 + hydrogen atom ([H]),113.2
C-H,COC(=O)c1[c]cc(Cc2cc(C)[nH]c2OCC(C)=O)cc1 + hydrogen atom ([H]),113.3
C-H,COC(=O)c1ccc(Cc2[c]c(C)[nH]c2OCC(C)=O)cc1 + hydrogen atom ([H]),119.1